Computed geometry (gas phase, Å, at the energy minimum)

COC[C@@H]1CCC=C[C@@H]1CO, C9H16O2

Rotational constants (GHz): 1.488, 0.881, 0.678

27
COC[C@@H]1CCC=C[C@@H]1CO C9H16O2
C -1.257 2.185 0.062
H 1.339 -1.841 1.386
H 0.848 0.439 -0.991
H -1.278 1.425 -1.930
H 2.286 -1.641 -2.421
H -0.868 -1.672 0.324
C -0.468 0.177 1.348
H -1.317 3.263 -0.034
H -2.294 -0.730 -1.433
C -0.732 -0.621 0.061
C -1.881 1.352 -1.018
C -0.647 1.654 1.124
C 2.551 -1.422 -1.384
H 3.264 -2.161 -1.031
H -0.234 2.315 1.880
C 0.907 -0.074 1.967
H -1.204 -0.158 2.088
C 0.415 -0.568 -0.937
H 1.687 0.339 1.318
O 1.150 -1.437 2.241
H 3.006 -0.428 -1.338
O 1.416 -1.496 -0.550
H 0.964 0.454 2.920
H 0.054 -0.832 -1.939
C -2.020 -0.103 -0.583
H -2.859 1.761 -1.278
H -2.826 -0.180 0.149

Nc1ccc(/C=C\c2ccncc2)cc1, C13H12N2

Rotational constants (GHz): 1.273, 0.340, 0.290

27
Nc1ccc(/C=C\c2ccncc2)cc1 C13H12N2
C -0.373 0.656 1.247
C 1.869 -0.513 1.417
H 4.310 -1.659 -2.345
H -3.885 2.064 -1.591
C -2.734 1.583 0.009
C 3.239 -1.090 -0.573
C 1.156 -2.224 -1.870
C -0.356 1.150 -0.061
H -3.690 1.108 1.873
C 0.937 -1.678 -0.614
C -1.513 1.606 -0.671
H -0.046 -1.725 -0.167
H 0.577 1.184 -0.606
N -3.886 2.094 -0.586
H 0.903 0.437 2.981
H -1.472 1.995 -1.680
C -2.757 1.114 1.324
H 0.341 -2.697 -2.403
H -4.746 1.737 -0.206
H 2.714 -0.696 2.070
H -1.630 0.313 2.951
C 1.999 -1.078 0.065
C 3.354 -1.655 -1.837
C 0.837 0.179 1.930
H 4.107 -0.657 -0.093
N 2.338 -2.217 -2.495
C -1.592 0.670 1.930

Cc1ccc2cc(Br)oc2c1, C9H7BrO

Rotational constants (GHz): 3.129, 0.346, 0.312

18
Cc1ccc2cc(Br)oc2c1 C9H7BrO
C -1.307 2.203 0.980
H -1.367 1.387 -1.895
C -0.112 -0.330 -1.595
Br -1.132 2.859 3.818
C 0.635 -1.121 -0.704
H 0.670 -3.212 -1.195
H 2.199 -2.594 -0.579
H 1.261 -1.356 1.355
C -0.855 1.954 2.228
H 1.688 -2.213 -2.225
H -0.137 -0.614 -2.639
C -0.806 0.797 -1.185
C 1.340 -2.352 -1.203
C 0.693 -0.775 0.643
O -0.066 0.846 2.310
C -0.756 1.149 0.166
H -1.940 3.021 0.688
C -0.009 0.351 1.033

CO[C@@](O)(CC1CC1)c1ccc(C)cc1, C13H18O2

Rotational constants (GHz): 1.215, 0.320, 0.300

33
CO[C@@](O)(CC1CC1)c1ccc(C)cc1 C13H18O2
H -5.249 -1.134 -0.919
H 0.226 1.660 -2.276
C -2.583 -1.142 -1.117
C 1.274 1.675 -1.969
C 3.209 -0.628 2.832
C 3.472 -1.320 1.523
H 0.780 -0.926 1.652
H -0.588 -1.933 -1.252
H 2.473 -1.069 3.488
C -1.201 -1.094 -0.960
C 0.901 0.121 -0.204
O 1.411 1.383 -0.587
C 1.233 -0.003 1.284
C -4.877 -0.111 -0.957
H 4.484 -1.318 1.148
C -3.390 -0.068 -0.751
H 2.909 -2.220 1.320
H -3.041 -2.031 -1.532
C 2.713 -0.012 1.559
H 4.043 -0.160 3.330
H -5.146 0.303 -1.930
C -2.774 1.064 -0.215
H 2.402 -0.997 -0.601
H 3.248 0.859 1.210
H 1.832 0.965 -2.577
H 1.676 2.674 -2.108
H -3.380 1.910 0.081
O 1.506 -0.911 -0.941
C -1.396 1.119 -0.056
H 0.756 0.829 1.804
C -0.595 0.040 -0.431
H -0.931 2.008 0.349
H -5.397 0.470 -0.197

O=[N+]([O-])[C@@]1(C(F)F)CC[C@H]2[C@@H](CO[C@H]2/N=N/c2cc(CO)c[nH]2)C1, C14H18F2N4O4

Rotational constants (GHz): 0.474, 0.105, 0.094

42
O=[N+]([O-])[C@@]1(C(F)F)CC[C@H]2[C@@H](CO[C@H]2/N=N/c2cc(CO)c[nH]2)C1 C14H18F2N4O4
H -2.716 2.593 1.855
C -3.258 0.748 -0.396
H -3.410 1.617 -1.033
N -0.542 -0.649 -1.369
H -4.200 0.500 0.102
F 0.424 2.262 1.455
H 3.460 0.788 -3.523
C -0.663 -0.010 2.958
O -2.215 2.930 4.382
C 2.973 -0.107 -3.176
C -1.248 1.402 2.903
H 0.388 -0.133 1.054
H -1.912 -2.111 -0.762
O -1.784 0.962 5.174
H -0.116 -1.676 1.723
H -0.611 3.481 2.645
H 5.281 -1.057 -4.125
C -2.128 0.906 0.602
C -0.189 2.479 2.645
C 1.372 -1.334 -2.243
N 1.750 -0.062 -2.580
H 5.268 -2.443 -3.038
H -1.377 -0.626 3.503
N 0.176 -1.648 -1.618
F 0.766 2.414 3.602
N -1.789 1.787 4.283
H 0.250 0.005 3.549
C -1.703 -0.544 0.781
H 1.176 0.744 -2.411
O 4.497 -2.846 -4.843
O -2.862 -0.355 -1.228
C -1.764 -1.036 -0.660
H 2.358 -3.270 -2.489
C 4.686 -1.911 -3.788
H -1.311 1.439 0.116
H 3.857 -2.471 -5.451
C -2.444 1.541 1.942
C -0.420 -0.639 1.580
H -3.293 1.022 2.395
C 2.375 -2.202 -2.622
C 3.399 -1.421 -3.214
H -2.501 -1.068 1.321